# Electron affinities of radicals (computed, isolated molecules, 298.15 K, from a machine-learned potential, ±1.6 kJ/mol)

| radical | anion | electron affinity (kJ/mol) |
| --- | --- | --- |
| C[SiH2]C[O] | C[SiH2]C[O-] | 164 |